Calculated positions (Å), a relaxed molecule. Atoms in the order of the SMILES, hydrogens last

19
C7H9NO2
N -2.811 -0.135 -1.223
C -2.323 -0.296 -0.188
C -1.666 -0.462 1.110
C -0.193 -0.045 1.062
C 0.093 1.323 0.406
C 0.715 1.002 -0.967
C 1.549 -0.242 -0.681
O 1.954 -0.973 -1.798
C 0.612 -1.022 0.215
O 0.462 -2.218 0.161
H -1.739 -1.509 1.404
H -2.204 0.139 1.842
H 0.186 -0.090 2.084
H 0.801 1.884 1.015
H -0.808 1.927 0.311
H -0.060 0.743 -1.689
H 1.305 1.822 -1.367
H 2.417 0.047 -0.068
H 1.710 -1.892 -1.631

Bonds of each atom but hydrogen, with their lengths:
N1: C2 1.156
C2: N1 1.156, C3 1.464
C3: C2 1.464, C4 1.532, H11 1.090, H12 1.089
C4: C3 1.532, C5 1.544, C9 1.523, H13 1.091
C5: C4 1.544, C6 1.541, H14 1.089, H15 1.089
C6: C5 1.541, C7 1.525, H16 1.090, H17 1.087
C7: C6 1.525, O8 1.395, C9 1.513, H18 1.101
O8: C7 1.395, H19 0.965
C9: C4 1.523, C7 1.513, O10 1.207
O10: C9 1.207

Double bond: C9=O10
Triple bond: N1#C2

SMILES: N#CC[C@@H]1CC[C@H](O)C1=O